**Conformers, calculated (gas phase, atoms numbered as in the SMILES, hydrogens last, ±0.4 kJ/mol)**

**C[S@](=O)[C@@H]1COC(=O)[C@@H]1C1CCC1**

| conformer | shape | energy above the lowest (kJ/mol) |
| --- | --- | --- |
| 1 | C1-S2-C4-C5 54°; C7-C9-C10-C11 176° | 0.0 |
| 2 | C1-S2-C4-C5 54°; C7-C9-C10-C11 174° | 3.3 |
| 3 | C1-S2-C4-C5 -66°; C7-C9-C10-C11 61° | 3.9 |
| 4 | C1-S2-C4-C5 176°; C7-C9-C10-C11 -44° | 8.1 |
| 5 | C1-S2-C4-C5 -71°; C7-C9-C10-C11 171° | 10.2 |

**COc1ccc(/N=C/C=C/S)cc1**

| conformer | shape | energy above the lowest (kJ/mol) |
| --- | --- | --- |
| 1 | C1-O2-C3-C4 -180°; C5-C6-N7-C8 -37°; N7-C8-C9-C10 180°; C9-C10-S11-H22 0° | 0.0 |
| 2 | C1-O2-C3-C4 -179°; C5-C6-N7-C8 -37°; N7-C8-C9-C10 180°; C9-C10-S11-H22 174° | 1.9 |
| 3 | C1-O2-C3-C4 -178°; C5-C6-N7-C8 -38°; N7-C8-C9-C10 -6°; C9-C10-S11-H22 0° | 9.0 |

**COc1ccc(/N=C/C=C\S)cc1**

| conformer | shape | energy above the lowest (kJ/mol) |
| --- | --- | --- |
| 1 | C1-O2-C3-C4 -1°; C5-C6-N7-C8 -144°; N7-C8-C9-C10 3°; C9-C10-S11-H22 -1° | 0.0 |
| 2 | C1-O2-C3-C4 -178°; C5-C6-N7-C8 -37°; N7-C8-C9-C10 180°; C9-C10-S11-H22 176° | 9.4 |
| 3 | C1-O2-C3-C4 -179°; C5-C6-N7-C8 -143°; N7-C8-C9-C10 -180°; C9-C10-S11-H22 0° | 12.3 |

**COc1ccc(/N=C\C=C/S)cc1**

| conformer | shape | energy above the lowest (kJ/mol) |
| --- | --- | --- |
| 1 | C1-O2-C3-C4 1°; C5-C6-N7-C8 127°; N7-C8-C9-C10 173°; C9-C10-S11-H22 169° | 0.0 |
| 2 | C1-O2-C3-C4 1°; C5-C6-N7-C8 -55°; N7-C8-C9-C10 171°; C9-C10-S11-H22 -7° | 2.1 |
| 3 | C1-O2-C3-C4 180°; C5-C6-N7-C8 -54°; N7-C8-C9-C10 169°; C9-C10-S11-H22 -11° | 2.2 |

**c1ccc(/N=N/[C@H]2CO[C@H]3SCC[C@@H]32)cc1**

| conformer | shape | energy above the lowest (kJ/mol) |
| --- | --- | --- |
| 1 | C3-C4-N5-N6 -8°; N5-N6-C7-C8 121° | 0.0 |
| 2 | C3-C4-N5-N6 -171°; N5-N6-C7-C8 130° | 0.1 |
| 3 | C3-C4-N5-N6 169°; N5-N6-C7-C8 10° | 9.4 |
| 4 | C3-C4-N5-N6 172°; N5-N6-C7-C8 -39° | 9.8 |

**c1ccc(/N=N/[C@H]2CO[C@@H]3SCC[C@H]23)cc1**

| conformer | shape | energy above the lowest (kJ/mol) |
| --- | --- | --- |
| 1 | C3-C4-N5-N6 179°; N5-N6-C7-C8 130° | 0.0 |
| 2 | C3-C4-N5-N6 179°; N5-N6-C7-C8 130° | 5.3 |